**Conformers, calculated (isolated molecules, atoms numbered as in the SMILES, hydrogens last, ±0.1 kcal/mol)**

CO[C@@](O)(CC#N)CC(C)=O:

| conformer | shape | relative energy (kcal/mol) |
| --- | --- | --- |
| 1 | C1-O2-C3-O4 -58°; O2-C3-O4-H15 -76°; O2-C3-C5-C6 52°; O2-C3-C8-C9 59°; C3-C8-C9-C10 -126°; hydrogen bond O4-H···O11 1.90 Å | 0.00 |
| 2 | C1-O2-C3-O4 -53°; O2-C3-O4-H15 -76°; O2-C3-C5-C6 168°; O2-C3-C8-C9 62°; C3-C8-C9-C10 -136°; hydrogen bond O4-H···O11 1.88 Å | 0.91 |
| 3 | C1-O2-C3-O4 -58°; O2-C3-O4-H15 -166°; O2-C3-C5-C6 60°; O2-C3-C8-C9 175°; C3-C8-C9-C10 163°; hydrogen bond O4-H···O11 1.96 Å | 2.11 |
| 4 | C1-O2-C3-O4 -54°; O2-C3-O4-H15 -75°; O2-C3-C5-C6 -78°; O2-C3-C8-C9 58°; C3-C8-C9-C10 -124°; hydrogen bond O4-H···O11 1.92 Å | 2.62 |
| 5 | C1-O2-C3-O4 61°; O2-C3-O4-H15 -95°; O2-C3-C5-C6 175°; O2-C3-C8-C9 82°; C3-C8-C9-C10 -152°; hydrogen bond O4-H···O11 1.83 Å | 2.68 |

O=C(Nc1ncsn1)[C@@H](F)[C@@H]1CCO[C@H](OC(F)(F)F)C[C@@H](Cl)S1:

| conformer | shape | relative energy (kcal/mol) |
| --- | --- | --- |
| 1 | O1-C2-N3-C4 0°; C2-N3-C4-N5 -179°; O1-C2-C9-F10 180°; C2-C9-C11-C12 -59°; O14-C15-O16-C17 86° | 0.00 |
| 2 | O1-C2-N3-C4 3°; C2-N3-C4-N5 -19°; O1-C2-C9-F10 176°; C2-C9-C11-C12 78°; O14-C15-O16-C17 67° | 1.51 |
| 3 | O1-C2-N3-C4 2°; C2-N3-C4-N5 -171°; O1-C2-C9-F10 143°; C2-C9-C11-C12 -176°; O14-C15-O16-C17 86° | 3.23 |
| 4 | O1-C2-N3-C4 179°; C2-N3-C4-N5 -9°; O1-C2-C9-F10 125°; C2-C9-C11-C12 -172°; O14-C15-O16-C17 80° | 4.62 |
| 5 | O1-C2-N3-C4 172°; C2-N3-C4-N5 -178°; O1-C2-C9-F10 -17°; C2-C9-C11-C12 -57°; O14-C15-O16-C17 -49° | 4.84 |

O=C(Nc1ncsn1)[C@@H](F)[C@@H]1CCO[C@H](OC(F)(F)F)C[C@H](Cl)S1:

| conformer | shape | relative energy (kcal/mol) |
| --- | --- | --- |
| 1 | O1-C2-N3-C4 1°; C2-N3-C4-N5 -179°; O1-C2-C9-F10 -180°; C2-C9-C11-C12 -59°; O14-C15-O16-C17 69° | 0.00 |
| 2 | O1-C2-N3-C4 172°; C2-N3-C4-N5 -171°; O1-C2-C9-F10 -17°; C2-C9-C11-C12 -59°; O14-C15-O16-C17 87° | 0.99 |
| 3 | O1-C2-N3-C4 0°; C2-N3-C4-N5 180°; O1-C2-C9-F10 -174°; C2-C9-C11-C12 -64°; O14-C15-O16-C17 83° | 2.26 |
| 4 | O1-C2-N3-C4 -166°; C2-N3-C4-N5 -13°; O1-C2-C9-F10 -46°; C2-C9-C11-C12 -173°; O14-C15-O16-C17 67° | 2.37 |
| 5 | O1-C2-N3-C4 2°; C2-N3-C4-N5 -32°; O1-C2-C9-F10 -133°; C2-C9-C11-C12 -153°; O14-C15-O16-C17 65° | 4.32 |